**Isomers (calculated, isolated molecules, 298.15 K)**

C4H5FS (±0.3 kcal/mol):

| isomer | enthalpy above the lowest of these (kcal/mol) |
| --- | --- |
| FCC=C=CS | 0.0 |
| FCC#CCS | 3.0 |

C12H22OS (±0.2 kcal/mol):

| isomer | enthalpy above the lowest of these (kcal/mol) |
| --- | --- |
| O[C@H](C1CCCCC1)[C@H]1CCCSC1 | 0.0 |
| O[C@H](C1CCCCC1)[C@@H]1CCCSC1 | 0.5 |

C9H14FNO2 (±0.6 kcal/mol):

| isomer | enthalpy above the lowest of these (kcal/mol) |
| --- | --- |
| CC(=O)[C@H]1C[C@@H](F)CC[C@@H]1C(N)=O | 0.0 |
| COC(=O)[C@H]1CCC[C@H]2CN[C@]21F | 30.4 |

C8H7N7O (±0.7 kcal/mol):

| isomer | enthalpy above the lowest of these (kcal/mol) |
| --- | --- |
| O=C(Nc1ccnnc1)Nc1ncncn1 | 0.0 |
| O=C(Nc1ncccn1)Nc1nccnn1 | 5.2 |
| NC(=O)c1cncc(/C=N/c2cn[nH]n2)n1 | 18.9 |
| C=CN(C(=O)n1ncnn1)c1cnccn1 | 51.8 |
| CCc1cc(/N=N/c2cnno2)n(C#N)n1 | 107.8 |

C16H20F2N2OSi (±0.3 kcal/mol):

| isomer | enthalpy above the lowest of these (kcal/mol) |
| --- | --- |
| C[C@H](C[Si@@](C)(CO)c1cccnc1)c1cccc(C(F)F)n1 | 0.0 |
| C[C@H](C[Si@](C)(CO)c1cccnc1)c1cccc(C(F)F)n1 | 2.7 |

C5H6N8O4S (±0.8 kcal/mol):

| isomer | enthalpy above the lowest of these (kcal/mol) |
| --- | --- |
| CS(=O)(=O)[C@H](Oc1nnn[nH]1)C(=O)n1cnnn1 | 0.0 |
| O=C[C@H](Nc1cnno1)S(=O)(=O)Nc1nnn[nH]1 | 3.7 |

C13H19N3S (±0.3 kcal/mol):

| isomer | enthalpy above the lowest of these (kcal/mol) |
| --- | --- |
| C(=N\[C@]12CCCC[C@@H]1NCNC2)/c1cccs1 | 0.0 |
| C(=N\[C@]12CCCC[C@H]1NCNC2)/c1cccs1 | 6.0 |
| C(=N/[C@]12CCCC[C@@H]1NCNC2)/c1cccs1 | 7.6 |
| C(=N/[C@]12CCCC[C@H]1NCNC2)/c1cccs1 | 9.6 |

C13H19FN2OS (±0.3 kcal/mol):

| isomer | enthalpy above the lowest of these (kcal/mol) |
| --- | --- |
| CNc1cccnc1O[C@H]1CCCCSC[C@@H]1F | 0.0 |
| CNc1cccnc1O[C@H]1CCCCSC[C@H]1F | 0.3 |